**Calculated isomers (isolated molecules, 298.15 K)**

C18H23N3O3 (±0.015 eV):

isomer: relative enthalpy (eV)
- N#C[C@]1(C#C[C@@H]2C[C@H](C(=O)O[C@H]3CCCNC3)N2)CC[C@@H](C=O)C1: 0.000
- N#C[C@]1(C#C[C@H]2C[C@@H](C(=O)O[C@@H]3CCCNC3)N2)CC[C@@H](C=O)C1: 0.035
- N#C[C@]1(C#C[C@@H]2C[C@H](C(=O)O[C@@H]3CCCNC3)N2)CC[C@@H](C=O)C1: 0.063
- N#C[C@]1(C#C[C@H]2C[C@@H](C(=O)O[C@H]3CCCNC3)N2)CC[C@H](C=O)C1: 0.128

C9H5N3O2 (±0.03 eV):

- N#Cc1nc2ccc(C(=O)O)cc2[nH]1: 0.000
- N#Cc1c[nH]c2cc([N+](=O)[O-])ccc12: 3.215
- N#Cc1cc2cccc([N+](=O)[O-])c2[nH]1: 3.250

C9H11ClN2O (±0.01 eV):

- Cl[C@H]1CC[C@@H]2c3onnc3C[C@@H]2C1: 0.000
- Cl[C@H]1CC[C@H]2c3onnc3C[C@H]2C1: 0.021
- Cl[C@H]1CC[C@H]2c3onnc3C[C@@H]2C1: 0.084
- Cl[C@H]1CC[C@@H]2c3onnc3C[C@H]2C1: 0.293

C10H13NO (±0.01 eV):

- C=C[C@H](OC/C=C/C#N)C(=C)C: 0.000
- C=C[C@H](OC/C=C\C#N)C(=C)C: 0.037

C4H2N4S (±0.018 eV):

- c1ncc2snnc2n1: 0.000
- c1ncc2nnsc2n1: 0.003
- c1nnc2cnsc2n1: 0.419
- c1nncc2nsnc12: 0.421
- c1nc2cnnnc2s1: 0.856

C4H9BN2O3 (±0.009 eV):

- CC(=O)N[N@]1C[C@H]1B(O)O: 0.000
- CC(=O)N[N@]1C[C@@H]1B(O)O: 0.009

C9H17NO2S2 (±0.03 eV):

- CS[C@H]1CNC[C@@](S)([C@@H](C)C(=O)O)C1: 0.000
- CO[C@H]1C[C@H](SC)C[C@H](NC(C)=O)S1: 0.402
- OCC[C@]12CCCO[C@@]1(S)CNCS2: 1.149
- C1CN[C@H](S[C@@H]2CCSCCO2)OC1: 1.647

C15H21N2O4PS (±0.014 eV):

- CP(C)[C@]1(/C(=N/O)C(=O)Oc2csc3c2CCN3)CCCOC1: 0.000
- CP(C)[C@]1(/C(=N\O)C(=O)Oc2csc3c2CCN3)CCCOC1: 0.094